Computed reaction enthalpies from bond strengths (isolated molecules, 298.15 K, bond dissociation enthalpies in kcal/mol, machine-learned potential, ±0.5 kcal/mol)

Fc1cocn1 + bromine (BrBr) -> Fc1coc(Br)n1 + hydrogen bromide (Br); broken C-H in Fc1cocn1 119.7, Br-Br in bromine (BrBr) 46.0; formed C-Br in Fc1coc(Br)n1 84.2, H-Br in hydrogen bromide (Br) 87.2; ΔH 165.7 - 171.4 = -5.7 kcal/mol

N#Cc1coc(C(N)=O)n1 + hydrogen peroxide (OO) -> NC(=O)c1nc(O)co1 + N#CO; broken C-C in N#Cc1coc(C(N)=O)n1 136.6, O-O in hydrogen peroxide (OO) 50.1; formed C-O in NC(=O)c1nc(O)co1 117.7, C-O in N#CO 117.6; ΔH 186.7 - 235.3 = -48.6 kcal/mol